# Reaction enthalpies from bond strengths (calculated, gas phase, 298.15 K, bond dissociation enthalpies in kJ/mol, ±3 kJ/mol)

NS(=O)(=O)c1sc(NO)nc1CC(=O)c1coc(NO)n1 + CCl (chloromethane) → C (methane) + NS(=O)(=O)c1sc(NO)nc1CC(=O)c1nc(NO)oc1Cl: ΔH 2 kJ/mol
  broken: H-C in NS(=O)(=O)c1sc(NO)nc1CC(=O)c1coc(NO)n1 513, C-Cl in CCl (chloromethane) 350
  formed: H-C in C (methane) 438, C-Cl in NS(=O)(=O)c1sc(NO)nc1CC(=O)c1nc(NO)oc1Cl 423